Calculated bond lengths and angles (gas phase, atoms numbered as in the SMILES, hydrogens last)

CC(=O)CCN(C)C(=O)CN

{"bond": "C1-C2", "length_angstrom": 1.505}
{"bond": "C2=O3", "length_angstrom": 1.213}
{"bond": "C2-C4", "length_angstrom": 1.511}
{"bond": "C4-C5", "length_angstrom": 1.518}
{"bond": "C5-N6", "length_angstrom": 1.458}
{"bond": "N6-C7", "length_angstrom": 1.453}
{"bond": "N6-C8", "length_angstrom": 1.356}
{"bond": "C8=O9", "length_angstrom": 1.226}
{"bond": "C8-C10", "length_angstrom": 1.530}
{"bond": "C10-N11", "length_angstrom": 1.447}

{"angle": "C1-C2-O3", "value_degrees": 121.8}
{"angle": "C1-C2-C4", "value_degrees": 116.2}
{"angle": "O3-C2-C4", "value_degrees": 122.0}
{"angle": "C2-C4-C5", "value_degrees": 113.7}
{"angle": "C4-C5-N6", "value_degrees": 112.5}
{"angle": "C5-N6-C7", "value_degrees": 118.0}
{"angle": "C5-N6-C8", "value_degrees": 117.2}
{"angle": "C7-N6-C8", "value_degrees": 123.6}
{"angle": "N6-C8-O9", "value_degrees": 121.6}
{"angle": "N6-C8-C10", "value_degrees": 117.8}
{"angle": "O9-C8-C10", "value_degrees": 120.6}
{"angle": "C8-C10-N11", "value_degrees": 114.0}

CC(=O)CCN(C)C(=O)Cc1ccc(F)cc1

{"bond": "C1-C2", "length_angstrom": 1.505}
{"bond": "C2=O3", "length_angstrom": 1.212}
{"bond": "C2-C4", "length_angstrom": 1.512}
{"bond": "C4-C5", "length_angstrom": 1.524}
{"bond": "C5-N6", "length_angstrom": 1.451}
{"bond": "N6-C7", "length_angstrom": 1.452}
{"bond": "N6-C8", "length_angstrom": 1.362}
{"bond": "C8=O9", "length_angstrom": 1.223}
{"bond": "C8-C10", "length_angstrom": 1.523}
{"bond": "C10-C11", "length_angstrom": 1.511}
{"bond": "C11:C12", "length_angstrom": 1.393}
{"bond": "C12:C13", "length_angstrom": 1.392}
{"bond": "C13:C14", "length_angstrom": 1.382}
{"bond": "C14-F15", "length_angstrom": 1.345}
{"bond": "C14:C16", "length_angstrom": 1.384}
{"bond": "C16:C17", "length_angstrom": 1.389}
{"bond": "C17:C11", "length_angstrom": 1.397}

{"angle": "C1-C2-O3", "value_degrees": 122.1}
{"angle": "C1-C2-C4", "value_degrees": 116.4}
{"angle": "O3-C2-C4", "value_degrees": 121.5}
{"angle": "C2-C4-C5", "value_degrees": 112.4}
{"angle": "C4-C5-N6", "value_degrees": 112.7}
{"angle": "C5-N6-C7", "value_degrees": 116.8}
{"angle": "C5-N6-C8", "value_degrees": 124.0}
{"angle": "C7-N6-C8", "value_degrees": 117.3}
{"angle": "N6-C8-O9", "value_degrees": 121.7}
{"angle": "N6-C8-C10", "value_degrees": 118.2}
{"angle": "O9-C8-C10", "value_degrees": 120.1}
{"angle": "C8-C10-C11", "value_degrees": 111.0}
{"angle": "C10-C11-C12", "value_degrees": 121.4}
{"angle": "C10-C11-C17", "value_degrees": 119.7}

CC(=O)CN(C)C(=O)CC(N)=O

{"bond": "C1-C2", "length_angstrom": 1.500}
{"bond": "C2=O3", "length_angstrom": 1.209}
{"bond": "C2-C4", "length_angstrom": 1.528}
{"bond": "C4-N5", "length_angstrom": 1.442}
{"bond": "N5-C6", "length_angstrom": 1.455}
{"bond": "N5-C7", "length_angstrom": 1.362}
{"bond": "C7=O8", "length_angstrom": 1.222}
{"bond": "C7-C9", "length_angstrom": 1.520}
{"bond": "C9-C10", "length_angstrom": 1.520}
{"bond": "C10-N11", "length_angstrom": 1.353}
{"bond": "C10=O12", "length_angstrom": 1.219}

{"angle": "C1-C2-O3", "value_degrees": 123.4}
{"angle": "C1-C2-C4", "value_degrees": 115.7}
{"angle": "O3-C2-C4", "value_degrees": 120.8}
{"angle": "C2-C4-N5", "value_degrees": 113.4}
{"angle": "C4-N5-C6", "value_degrees": 116.4}
{"angle": "C4-N5-C7", "value_degrees": 121.9}
{"angle": "C6-N5-C7", "value_degrees": 117.1}
{"angle": "N5-C7-O8", "value_degrees": 122.7}
{"angle": "N5-C7-C9", "value_degrees": 117.4}
{"angle": "O8-C7-C9", "value_degrees": 119.9}
{"angle": "C7-C9-C10", "value_degrees": 110.4}
{"angle": "C9-C10-N11", "value_degrees": 114.1}
{"angle": "C9-C10-O12", "value_degrees": 122.2}
{"angle": "N11-C10-O12", "value_degrees": 123.7}